# Geometry and vibrations, computed (gas phase, Å, at the energy minimum)

## C=C[C@H](CC(=O)O)N/C=C\c1ccc(OC)cc1, C14H17NO3

Vibrational wavenumbers, cm⁻¹: 18, 23, 55, 62, 79, 93, 102, 127, 152, 181, 198, 243, 251, 300, 310, 331, 351, 376, 412, 425, 475, 507, 519, 558, 560, 606, 638, 674, 687, 710, 718, 750, 775, 790, 830, 842, 863, 888, 911, 930, 950, 955, 961, 976, 991, 1019, 1029, 1040, 1075, 1082, 1114, 1133, 1167, 1183, 1197, 1212, 1216, 1232, 1269, 1285, 1294, 1303, 1327, 1333, 1338, 1359, 1367, 1432, 1444, 1458, 1463, 1468, 1480, 1495, 1507, 1517, 1557, 1618, 1661, 1691, 1706, 1833, 3023, 3025, 3044, 3092, 3131, 3146, 3156, 3161, 3174, 3178, 3180, 3194, 3206, 3221, 3240, 3413, 3495
Zero-point energy: 181.8 kcal/mol
Entropy at 298.15 K (vibrations below 60 cm^-1 counted as 60): 565.2 J/(mol K)
Rotational constants (GHz): 0.774, 0.177, 0.166

35
C=C[C@H](CC(=O)O)N/C=C\c1ccc(OC)cc1 C14H17NO3
H -0.9361 -2.5656 1.9011
O 3.0573 0.4973 -3.4660
C -2.0698 -0.5250 0.4300
H -3.0703 -0.6067 0.8339
C 3.2128 1.5354 -4.4144
C -0.7937 1.9775 2.0397
C 0.4979 -0.8589 -1.3063
C -1.3055 -0.3909 2.7379
H -1.2882 1.6509 -2.6876
H -2.7865 0.0011 -1.4342
H 2.5459 -1.3126 -1.7858
H -0.1486 -0.5088 1.0381
O -0.4716 -3.2655 4.7781
C -1.1717 1.0917 2.9590
C -0.6041 -0.0220 -1.5384
H -0.4549 -0.7641 4.6944
H 0.8277 2.0191 -3.8533
C -1.8931 -0.1962 -0.8573
C -0.5774 -2.6484 3.7539
C 0.7536 1.2132 -3.1400
H -2.3328 -0.6854 2.9751
C 1.7025 -0.6598 -1.9588
H -0.5780 1.6955 1.0176
H 0.3995 -1.7068 -0.6415
H 2.5191 1.4148 -5.2477
N -1.0588 -0.8203 1.3604
H -1.3925 1.4275 3.9664
O -0.8715 -3.2549 2.5957
H 4.2315 1.4580 -4.7778
H -0.7028 3.0239 2.2910
H 0.6690 -0.9657 3.3625
C -0.3621 -1.1452 3.6806
C -0.4498 1.0004 -2.4747
H 3.0632 2.5140 -3.9554
C 1.8401 0.3824 -2.8759

## C=C[C@H](CC(=O)O)N/C=C\c1ccncc1, C12H14N2O2

Vibrational wavenumbers, cm⁻¹: 26, 28, 31, 60, 80, 101, 104, 173, 193, 211, 253, 306, 340, 350, 390, 427, 450, 503, 523, 565, 579, 646, 671, 678, 689, 712, 737, 760, 783, 819, 856, 889, 901, 919, 954, 956, 975, 983, 1002, 1009, 1024, 1083, 1092, 1100, 1120, 1152, 1164, 1200, 1226, 1241, 1246, 1271, 1290, 1308, 1314, 1350, 1360, 1369, 1426, 1440, 1441, 1456, 1464, 1505, 1537, 1591, 1644, 1694, 1697, 1808, 2991, 3057, 3110, 3144, 3153, 3167, 3169, 3177, 3190, 3195, 3204, 3241, 3538, 3765
Zero-point energy: 153.5 kcal/mol
Entropy at 298.15 K (vibrations below 60 cm^-1 counted as 60): 524.8 J/(mol K)
Rotational constants (GHz): 0.777, 0.295, 0.224

30
C=C[C@H](CC(=O)O)N/C=C\c1ccncc1 C12H14N2O2
C -0.5002 -4.6503 -0.2399
H -1.7764 3.6954 -1.5221
O -0.4970 0.6297 2.4807
C 0.4446 2.4901 1.2576
N 0.2363 0.6417 -0.3074
H -1.0205 -5.5859 -0.4008
O 0.5625 2.2517 3.5980
C -0.0455 -2.3708 -0.8796
C -0.7236 3.7146 -1.7715
C -0.2761 -1.2470 -1.7816
C -0.7106 -3.5830 -1.0974
C 0.9772 -3.4658 1.0065
H 0.0868 0.0423 0.4937
H 1.4393 -1.4668 0.4119
C 0.8344 -2.3380 0.2076
N 0.3258 -4.6140 0.8122
H 1.5304 2.4714 1.1405
H -1.3111 2.0302 0.1144
C -0.2232 2.0006 -0.0241
C 0.1468 2.9288 -1.1422
H -1.3958 -3.6848 -1.9283
H -0.4078 4.3946 -2.5489
H 1.1981 2.9459 -1.4108
H -0.3681 0.7785 -2.2901
H 0.3221 1.6634 4.3255
H 0.1656 3.5248 1.4550
H -0.6199 -1.4940 -2.7765
H 1.6591 -3.4448 1.8474
C 0.1031 1.6750 2.4737
C -0.1564 0.0665 -1.5033